# Bond lengths and angles, computed (gas phase, atoms numbered as in the SMILES, hydrogens last)

## C=C[C@H]1CCNC[C@@H]1OC(=O)[C@H]1CC[C@@H]1N(C)c1ccccc1

bond,length (Å)
C1=C2,1.333
C2-C3,1.502
C3-C4,1.526
C4-C5,1.526
C5-N6,1.458
N6-C7,1.454
C7-C8,1.525
C8-O9,1.442
O9-C10,1.346
C10=O11,1.207
C10-C12,1.497
C12-C13,1.548
C13-C14,1.542
C14-C15,1.540
C15-N16,1.443
N16-C17,1.460
N16-C18,1.416
C18:C19,1.396
C19:C20,1.394
C20:C21,1.386
C21:C22,1.394
C22:C23,1.385
C8-C3,1.525
C15-C12,1.547
C23:C18,1.401

angle,value (degrees)
C1-C2-C3,125.9
C2-C3-C4,114.5
C2-C3-C8,111.2
C4-C3-C8,108.3
C3-C4-C5,110.9
C4-C5-N6,113.7
C5-N6-C7,111.7
N6-C7-C8,113.1
C7-C8-O9,109.6
C7-C8-C3,111.3
O9-C8-C3,107.3
C8-O9-C10,116.1
O9-C10-O11,123.9
O9-C10-C12,111.9

## CN[C@]1(C(=O)OC#N)CCSC1

bond,length (Å)
C1-N2,1.461
N2-C3,1.452
C3-C4,1.526
C4=O5,1.184
C4-O6,1.424
O6-C7,1.303
C7#N8,1.158
C3-C9,1.527
C9-C10,1.528
C10-S11,1.832
S11-C12,1.811
C12-C3,1.525

angle,value (degrees)
C1-N2-C3,115.5
N2-C3-C4,110.7
N2-C3-C9,112.7
N2-C3-C12,110.2
C4-C3-C9,108.3
C4-C3-C12,110.2
C9-C3-C12,104.5
C3-C4-O5,129.6
C3-C4-O6,109.1
O5-C4-O6,121.1
C4-O6-C7,115.3
O6-C7-N8,176.8
C3-C9-C10,107.8
C9-C10-S11,107.0

## CC(C)C/C(CCl)=N\O

bond,length (Å)
C1-C2,1.524
C2-C3,1.523
C2-C4,1.535
C4-C5,1.497
C5-C6,1.493
C6-Cl7,1.793
C5=N8,1.280
N8-O9,1.402

angle,value (degrees)
C1-C2-C3,110.7
C1-C2-C4,111.8
C3-C2-C4,109.3
C2-C4-C5,113.4
C4-C5-C6,120.7
C4-C5-N8,125.3
C6-C5-N8,114.0
C5-C6-Cl7,110.3
C5-N8-O9,111.4

## O=C(Nc1cnsn1)c1ccccc1

bond,length (Å)
O1=C2,1.215
C2-N3,1.374
N3-C4,1.388
C4:C5,1.428
C5:N6,1.320
N6:S7,1.625
S7:N8,1.629
C2-C9,1.493
C9:C10,1.394
C10:C11,1.388
C11:C12,1.392
C12:C13,1.390
C13:C14,1.390
N8:C4,1.319
C14:C9,1.395

angle,value (degrees)
O1-C2-N3,122.6
O1-C2-C9,122.5
N3-C2-C9,114.9
C2-N3-C4,125.6
N3-C4-C5,127.8
N3-C4-N8,118.1
C5-C4-N8,114.1
C4-C5-N6,112.6
C5-N6-S7,107.6
N6-S7-N8,99.0
S7-N8-C4,106.7
C2-C9-C10,117.2
C2-C9-C14,123.0
C10-C9-C14,119.7